# Calculated enthalpies of homolysis of O=C1CC(Br)CCN1CO (gas phase, 298.15 K, ±0.02 eV)

| bond | radicals formed | enthalpy of homolysis (eV) |
| --- | --- | --- |
| O-H | [O]CN1CCC(Br)CC1=O + hydrogen atom ([H]) | 4.638 |
| C-H | O=C1C[C](Br)CCN1CO + hydrogen atom ([H]) | 4.229 |
| C-H | O=C1CC(Br)[CH]CN1CO + hydrogen atom ([H]) | 4.206 |
| C-N | O=C1CC(Br)CC[N]1 + [CH2]O | 4.161 |
| C-O | [CH2]N1CCC(Br)CC1=O + hydroxyl radical ([OH]) | 4.027 |
| C-H | O=C1CC(Br)CCN1[CH]O + hydrogen atom ([H]) | 4.020 |
| C-H | O=C1[CH]C(Br)CCN1CO + hydrogen atom ([H]) | 4.012 |
| C-H | O=C1CC(Br)C[CH]N1CO + hydrogen atom ([H]) | 3.975 |
| C-Br | O=C1C[CH]CCN1CO + bromine atom ([Br]) | 3.056 |